## Calculated reaction enthalpies from bond strengths (gas phase, 298.15 K, bond dissociation enthalpies in kcal/mol, ±0.5 kcal/mol)

CC(C)(C)COC(=O)C(O)C(F)(F)F + [H][H] → CC(C)C + COC(=O)C(O)C(F)(F)F
Broken: C-C in CC(C)(C)COC(=O)C(O)C(F)(F)F 89.5, H-H in [H][H] 104.1
Formed: C-H in CC(C)C 96.8, C-H in COC(=O)C(O)C(F)(F)F 100.6
ΔH = 193.6 - 197.4 = -3.8 kcal/mol

CC(C)(C)COC(=O)C(O)Cl + Cl → ClCl + CC(C)(C)COC(=O)CO
Broken: Cl-C in CC(C)(C)COC(=O)C(O)Cl 70.1, Cl-H in Cl 103.0
Formed: Cl-Cl in ClCl 57.8, C-H in CC(C)(C)COC(=O)CO 84.8
ΔH = 173.1 - 142.6 = 30.5 kcal/mol

CC(C)(C)COC(=O)C(O)S + S → CC(C)(C)S + COC(=O)C(O)S
Broken: C-C in CC(C)(C)COC(=O)C(O)S 88.9, S-H in S 90.9
Formed: C-S in CC(C)(C)S 73.0, C-H in COC(=O)C(O)S 100.1
ΔH = 179.8 - 173.1 = 6.7 kcal/mol

CC(C)C(O)C(=O)OCBr + C → CBr + COC(=O)C(O)C(C)C
Broken: Br-C in CC(C)C(O)C(=O)OCBr 68.3, C-H in C 104.7
Formed: Br-C in CBr 70.2, C-H in COC(=O)C(O)C(C)C 99.9
ΔH = 173.0 - 170.1 = 2.9 kcal/mol

CC(C)C(O)C(=O)OCC(C)(C)C + Cl → CC(C)C(O)C(=O)OCCl + CC(C)C
Broken: C-C in CC(C)C(O)C(=O)OCC(C)(C)C 88.6, Cl-H in Cl 103.0
Formed: C-Cl in CC(C)C(O)C(=O)OCCl 81.1, C-H in CC(C)C 96.8
ΔH = 191.6 - 177.9 = 13.7 kcal/mol